Bonds broken and formed, calculated (gas phase, 298.15 K, bond dissociation enthalpies in kcal/mol, machine-learned potential, ±0.5 kcal/mol)

CC(=O)OC(C)C1CO1 + BrBr -> Br + CC(=O)OC(CBr)C1CO1; broken H-C in CC(=O)OC(C)C1CO1 103.3, Br-Br in BrBr 46.0; formed H-Br in Br 87.2, C-Br in CC(=O)OC(CBr)C1CO1 71.2; ΔH 149.3 - 158.4 = -9.1 kcal/mol